Conformers, computed (gas phase, atoms numbered as in the SMILES, hydrogens last, machine-learned potential, ±0.1 kcal/mol)

CCO[C@]1(Cl)CCOC[C@@H]2CCS[C@H]2N1:

conformer: shape | ΔE (kcal/mol)
- 1: C1-C2-O3-C4 168°; C2-O3-C4-Cl5 -68° | 0.00
- 2: C1-C2-O3-C4 174°; C2-O3-C4-Cl5 -67° | 0.00
- 3: C1-C2-O3-C4 -154°; C2-O3-C4-Cl5 -60° | 0.06
- 4: C1-C2-O3-C4 -170°; C2-O3-C4-Cl5 68° | 3.53
- 5: C1-C2-O3-C4 -175°; C2-O3-C4-Cl5 -64° | 3.59

CSCN(C)/C=C/[S@](C)=O:

- 1: C1-S2-C3-N4 -68°; S2-C3-N4-C5 -63°; C3-N4-C6-C7 -159°; C6-C7-S8-C9 111° | 0.00
- 2: C1-S2-C3-N4 66°; S2-C3-N4-C5 62°; C3-N4-C6-C7 161°; C6-C7-S8-C9 118° | 0.15
- 3: C1-S2-C3-N4 -66°; S2-C3-N4-C5 -63°; C3-N4-C6-C7 -162°; C6-C7-S8-C9 -133° | 0.89
- 4: C1-S2-C3-N4 -177°; S2-C3-N4-C5 69°; C3-N4-C6-C7 158°; C6-C7-S8-C9 116° | 2.72
- 5: C1-S2-C3-N4 55°; S2-C3-N4-C5 -110°; C3-N4-C6-C7 -1°; C6-C7-S8-C9 115° | 3.14

CSCN(C)/C=C\[S@](C)=O:

- 1: C1-S2-C3-N4 -56°; S2-C3-N4-C5 -61°; C3-N4-C6-C7 -154°; C6-C7-S8-C9 176° | 0.00
- 2: C1-S2-C3-N4 61°; S2-C3-N4-C5 62°; C3-N4-C6-C7 -11°; C6-C7-S8-C9 -147° | 1.28
- 3: C1-S2-C3-N4 56°; S2-C3-N4-C5 -106°; C3-N4-C6-C7 -179°; C6-C7-S8-C9 -160° | 2.02
- 4: C1-S2-C3-N4 -64°; S2-C3-N4-C5 -71°; C3-N4-C6-C7 -2°; C6-C7-S8-C9 -178° | 2.19